## Bonds broken and formed (calculated, isolated molecules, 298.15 K, bond dissociation enthalpies in kJ/mol, from a machine-learned potential, ±2 kJ/mol)

CN(C)CCCN + water, O → CN(C)C(O)CCN + hydrogen, [H][H]: ΔH 53.0 kJ/mol
  broken: C-H in CN(C)CCCN 388.1, O-H in water, O 496.4
  formed: C-O in CN(C)C(O)CCN 396.1, H-H in hydrogen, [H][H] 435.4

CN(C)CCCO + chlorine, ClCl → hydrogen chloride, Cl + CN(C)CC(Cl)CO: ΔH -128.5 kJ/mol
  broken: H-C in CN(C)CCCO 418.0, Cl-Cl in chlorine, ClCl 242.0
  formed: H-Cl in hydrogen chloride, Cl 431.1, C-Cl in CN(C)CC(Cl)CO 357.4

CN(C)CCN(C)C + water, O → CN(C)CC(O)N(C)C + hydrogen, [H][H]: ΔH 50.2 kJ/mol
  broken: C-H in CN(C)CCN(C)C 376.3, O-H in water, O 496.4
  formed: C-O in CN(C)CC(O)N(C)C 387.1, H-H in hydrogen, [H][H] 435.4

COC(=O)CCCN + water, O → methanol, CO + NCCCC(=O)O: ΔH 20.4 kJ/mol
  broken: C-O in COC(=O)CCCN 365.5, O-H in water, O 496.4
  formed: C-O in methanol, CO 384.1, O-H in NCCCC(=O)O 457.4